Calculated bond dissociation enthalpies of CC#CCC(=O)CC(O)CC#N (gas phase, 298.15 K, ±2 kJ/mol):

| bond | radicals formed | bond dissociation enthalpy (kJ/mol) |
| --- | --- | --- |
| C-C | [CH2]C#CC + N#CCC(O)C[C]=O | 306 |
| C-C | CC#CCC(=O)C[CH]O + [CH2]C#N | 335 |
| C-H | CC#C[CH]C(=O)CC(O)CC#N + [H] | 344 |
| C-C | [CH2]C(=O)CC#CC + N#CC[CH]O | 352 |
| C-C | CC#CC[C]=O + [CH2]C(O)CC#N | 367 |
| C-H | [CH2]C#CCC(=O)CC(O)CC#N + [H] | 384 |
| C-H | CC#CCC(=O)C[C](O)CC#N + [H] | 389 |
| C-H | CC#CCC(=O)CC(O)[CH]C#N + [H] | 390 |
| C-H | CC#CCC(=O)[CH]C(O)CC#N + [H] | 397 |
| C-O | CC#CCC(=O)C[CH]CC#N + [OH] | 407 |
| O-H | CC#CCC(=O)CC([O])CC#N + [H] | 448 |
| C-C | [C]#CC + [CH2]C(=O)CC(O)CC#N | 492 |
| C-C | [CH2]C(O)CC(=O)CC#CC + [C]#N | 510 |
| C-C | [CH3] + [C]#CCC(=O)CC(O)CC#N | 529 |